## Proton affinities, calculated (isolated molecules, 298.15 K, ±2 kJ/mol)

### CS(=O)(=O)c1ccc(N)[nH]1

ion formed                    atom  proton affinity (kJ/mol)
CS(=O)(=[OH+])c1ccc(N)[nH]1   O     852.8
CS(=O)(=O)c1ccc([NH3+])[nH]1  N     831.6

### CC(=O)Nc1ccc(N=[N+]=[N-])cc1

ion formed                        atom  proton affinity (kJ/mol)
CC(=[OH+])Nc1ccc(N=[N+]=[N-])cc1  O     882.4